# Conformers (computed, isolated molecules, atoms numbered as in the SMILES, hydrogens last, machine-learned potential, ±0.1 kcal/mol)

## C[C@@H]1[C@@H]2CCC[C@H]2N(C[C@H](O)F)[C@@H]1Br

conformer: shape, energy above the lowest (kcal/mol)
1: C7-N8-C9-C10 91°; N8-C9-C10-O11 42°; C9-C10-O11-H30 -34°; hydrogen bond O11-H···N8 2.12 Å, 0.00
2: C7-N8-C9-C10 175°; N8-C9-C10-O11 -47°; C9-C10-O11-H30 -31°, 2.11
3: C7-N8-C9-C10 -32°; N8-C9-C10-O11 -49°; C9-C10-O11-H30 -32°, 2.56
4: C7-N8-C9-C10 82°; N8-C9-C10-O11 -177°; C9-C10-O11-H30 176°, 2.65
5: C7-N8-C9-C10 79°; N8-C9-C10-O11 -177°; C9-C10-O11-H30 -51°, 2.94

## C[C@@H]1[C@@H]2CCN[C@H]2CC[C@@H]1S(=O)(=O)Nc1ccccc1

1: C9-C10-S11-O12 -45°; C10-S11-N14-C15 51°; S11-N14-C15-C16 50°; C1 on C2 axial; C4 on C3 equatorial; N6 on C7 equatorial; S11 on C10 equatorial, 0.00
2: C9-C10-S11-O12 -44°; C10-S11-N14-C15 52°; S11-N14-C15-C16 54°; C1 on C2 axial; C4 on C3 equatorial; N6 on C7 equatorial; S11 on C10 equatorial, 0.00
3: C9-C10-S11-O12 -178°; C10-S11-N14-C15 52°; S11-N14-C15-C16 -128°; C1 on C2 axial; C4 on C3 equatorial; N6 on C7 equatorial; S11 on C10 equatorial, 0.26
4: C9-C10-S11-O12 -44°; C10-S11-N14-C15 51°; S11-N14-C15-C16 44°; C1 on C2 axial; C4 on C3 equatorial; N6 on C7 equatorial; S11 on C10 equatorial, 0.30
5: C9-C10-S11-O12 -64°; C10-S11-N14-C15 -54°; S11-N14-C15-C16 -45°; C1 on C2 axial; C4 on C3 equatorial; N6 on C7 equatorial; S11 on C10 equatorial, 0.88

## C[C@@H]1[C@H]2CCN[C@H]2CC[C@@H]1S(=O)(=O)Nc1ccccc1

1: C9-C10-S11-O12 39°; C10-S11-N14-C15 -54°; S11-N14-C15-C16 -42°; C1 on C2 equatorial; C4 on C3 equatorial; N6 on C7 axial; S11 on C10 axial, 0.00
2: C9-C10-S11-O12 -178°; C10-S11-N14-C15 50°; S11-N14-C15-C16 -129°; C1 on C2 axial; C4 on C3 axial; N6 on C7 equatorial; S11 on C10 equatorial, 0.17
3: C9-C10-S11-O12 -64°; C10-S11-N14-C15 -51°; S11-N14-C15-C16 139°; C1 on C2 axial; C4 on C3 axial; N6 on C7 equatorial; S11 on C10 equatorial, 1.00
4: C9-C10-S11-O12 -172°; C10-S11-N14-C15 -65°; S11-N14-C15-C16 -57°; C1 on C2 axial; C4 on C3 axial; N6 on C7 equatorial; S11 on C10 equatorial, 1.79
5: C9-C10-S11-O12 164°; C10-S11-N14-C15 56°; S11-N14-C15-C16 52°, 2.11

## C[C@@H]1[C@@H]2CCO[C@@]2(S)C[C@@]1(C=O)C(=O)O

1: O6-C7-S8-H25 59°; C9-C10-C11-O12 161°; C9-C10-C13-O14 27°; C10-C13-O15-H29 11°; hydrogen bond O15-H···O12 1.74 Å, 0.00
2: O6-C7-S8-H25 77°; C9-C10-C11-O12 23°; C9-C10-C13-O14 16°; C10-C13-O15-H29 -178°, 1.19
3: O6-C7-S8-H25 148°; C9-C10-C11-O12 -14°; C9-C10-C13-O14 101°; C10-C13-O15-H29 177°, 1.94
4: O6-C7-S8-H25 148°; C9-C10-C11-O12 -13°; C9-C10-C13-O14 -121°; C10-C13-O15-H29 -180°, 2.06

## C[C@@H]1[C@@H]2CCO[C@]2(S)C[C@@]1(C=O)C(=O)O

1: O6-C7-S8-H25 -66°; C9-C10-C11-O12 164°; C9-C10-C13-O14 27°; C10-C13-O15-H29 8°; hydrogen bond O15-H···O12 1.74 Å, 0.00
2: O6-C7-S8-H25 -61°; C9-C10-C11-O12 -137°; C9-C10-C13-O14 99°; C10-C13-O15-H29 179°, 0.25
3: O6-C7-S8-H25 -62°; C9-C10-C11-O12 79°; C9-C10-C13-O14 92°; C10-C13-O15-H29 -10°; hydrogen bond O15-H···O12 1.76 Å, 0.83
4: O6-C7-S8-H25 -58°; C9-C10-C11-O12 165°; C9-C10-C13-O14 24°; C10-C13-O15-H29 12°; hydrogen bond O15-H···O12 1.74 Å, 2.26
5: O6-C7-S8-H25 -65°; C9-C10-C11-O12 114°; C9-C10-C13-O14 -13°; C10-C13-O15-H29 177°, 2.76

## C[C@@H]1[C@@H]2CCO[C@]2(S)C[C@]1(C=O)C(=O)O

1: O6-C7-S8-H25 67°; C9-C10-C11-O12 38°; C9-C10-C13-O14 162°; C10-C13-O15-H29 -10°; hydrogen bond O15-H···O6 1.75 Å, 0.00
2: O6-C7-S8-H25 -58°; C9-C10-C11-O12 116°; C9-C10-C13-O14 -10°; C10-C13-O15-H29 179°, 0.76
3: O6-C7-S8-H25 179°; C9-C10-C11-O12 14°; C9-C10-C13-O14 175°; C10-C13-O15-H29 -180°, 0.84
4: O6-C7-S8-H25 165°; C9-C10-C11-O12 100°; C9-C10-C13-O14 -123°; C10-C13-O15-H29 179°, 0.97
5: O6-C7-S8-H25 67°; C9-C10-C11-O12 102°; C9-C10-C13-O14 140°; C10-C13-O15-H29 -4°; hydrogen bond O15-H···O6 1.68 Å, 1.83